## Bonds broken and formed, calculated (gas phase, 298.15 K, bond dissociation enthalpies in kJ/mol, from a machine-learned potential, ±2 kJ/mol)

FC(F)(F)Oc1cc(OCc2cnoc2)no1 + CCl → C + FC(F)(F)Oc1onc(OCc2cnoc2)c1Cl
Broken: H-C in FC(F)(F)Oc1cc(OCc2cnoc2)no1 519.2, C-Cl in CCl 349.7
Formed: H-C in C 438.0, C-Cl in FC(F)(F)Oc1onc(OCc2cnoc2)c1Cl 422.0
ΔH = 868.9 - 860.0 = 8.9 kJ/mol

CC(=O)Nc1ncc(Br)cn1 + C → CC + O=CNc1ncc(Br)cn1
Broken: C-C in CC(=O)Nc1ncc(Br)cn1 371.4, C-H in C 438.0
Formed: C-C in CC 376.5, C-H in O=CNc1ncc(Br)cn1 403.3
ΔH = 809.4 - 779.8 = 29.6 kJ/mol

CC(C)(C)c1coc(O)n1 + ClCl → Cl + CC(C)(C)c1nc(O)oc1Cl
Broken: H-C in CC(C)(C)c1coc(O)n1 510.2, Cl-Cl in ClCl 242.0
Formed: H-Cl in Cl 431.1, C-Cl in CC(C)(C)c1nc(O)oc1Cl 418.1
ΔH = 752.2 - 849.2 = -97.0 kJ/mol